## Electron affinities of radicals (computed, gas phase, 298.15 K, ±0.02 eV)

{"radical": "[CH2]C(=O)Nc1nccc(-c2ccccc2)n1", "anion": "[CH2-]C(=O)Nc1nccc(-c2ccccc2)n1", "electron_affinity_ev": 1.984}
{"radical": "CC(=O)[N]c1nccc(-c2ccccc2)n1", "anion": "CC(=O)[N-]c1nccc(-c2ccccc2)n1", "electron_affinity_ev": 3.069}
{"radical": "[CH2]C(=O)Nc1nccc(Br)n1", "anion": "[CH2-]C(=O)Nc1nccc(Br)n1", "electron_affinity_ev": 2.185}
{"radical": "CC(=O)[N]c1nccc(Br)n1", "anion": "CC(=O)[N-]c1nccc(Br)n1", "electron_affinity_ev": 3.391}
{"radical": "[CH2]C(=O)Nc1nccc(C(N)=O)n1", "anion": "[CH2-]C(=O)Nc1nccc(C(N)=O)n1", "electron_affinity_ev": 2.286}
{"radical": "CC(=O)[N]c1nccc(C(N)=O)n1", "anion": "CC(=O)[N-]c1nccc(C(N)=O)n1", "electron_affinity_ev": 3.327}
{"radical": "CC(=O)Nc1nccc(C([NH])=O)n1", "anion": "CC(=O)Nc1nccc(C([NH-])=O)n1", "electron_affinity_ev": 3.550}
{"radical": "[CH2]C(=O)Nc1nccc(Cl)n1", "anion": "[CH2-]C(=O)Nc1nccc(Cl)n1", "electron_affinity_ev": 2.164}
{"radical": "CC(=O)[N]c1nccc(Cl)n1", "anion": "CC(=O)[N-]c1nccc(Cl)n1", "electron_affinity_ev": 3.358}